Distorted molecules, computed positions (Å), displacements from the relaxed shape (Å), forces (meV/Å, ±9) and work on the way back, half of force times distance (meV). Atoms in the order of the SMILES, hydrogens last

**C=C/C=C/C=C\C=C\C(F)(F)F**

atom x y z dx dy dz Fx Fy Fz work
C1 2.549 3.132 -2.570 0.000 0.000 0.000 -30 -10 41 0
C2 1.795 2.490 -1.666 0.000 0.000 0.000 29 5 -21 0
C3 1.434 1.093 -1.778 0.000 0.000 0.000 -3 18 5 0
C4 0.674 0.442 -0.873 0.000 0.000 0.000 -21 -32 16 0
C5 0.328 -0.953 -1.012 0.000 0.000 0.000 65 105 -9 0
C6 -0.423 -1.684 -0.160 0.000 0.000 0.000 -25 -112 132 0
C7 -1.023 -1.191 1.061 0.000 0.000 0.000 -15 173 -37 0
C8 -1.759 -1.964 1.869 0.000 0.000 0.000 -1086 -221 239 0
C9 -2.375 -1.463 3.127 0.000 0.000 0.000 -1419 142 494 0
F10 -2.113 -0.174 3.359 0.000 0.000 0.000 -1050 -1052 -139 0
F11 -1.941 -2.156 4.191 0.000 0.000 0.000 -1273 450 -800 0
F12 -4.111 -1.640 3.097 -0.401 -0.041 -0.007 4864 490 131 986
H13 2.928 2.620 -3.443 0.000 0.000 0.000 6 -10 -17 0
H14 2.800 4.175 -2.454 0.000 0.000 0.000 -1 -4 -1 0
H15 1.427 3.024 -0.797 0.000 0.000 0.000 -6 2 0 0
H16 1.801 0.554 -2.645 0.000 0.000 0.000 8 -6 -14 0
H17 0.311 0.992 -0.013 0.000 0.000 0.000 4 1 -2 0
H18 0.719 -1.449 -1.892 0.000 0.000 0.000 -21 -6 -6 0
H19 -0.603 -2.726 -0.398 0.000 0.000 0.000 -1 21 11 0
H20 -0.870 -0.157 1.338 0.000 0.000 0.000 -24 34 -38 0
H21 -1.950 -3.006 1.655 0.000 0.000 0.000 0 9 18 0

Sum of the work: 986 meV. Energy above the relaxed shape: 1464 meV

**FC(F)[C@H](Br)CCc1ccco1**

atom x y z dx dy dz Fx Fy Fz work
F1 -2.302 0.760 -2.852 -0.004 0.031 0.059 566 3700 -2591 20
C2 -1.938 -0.125 -2.062 0.151 0.136 -0.050 -7164 -10699 524 1282
F3 -1.233 -1.225 -2.693 0.066 -0.037 -0.076 265 2474 596 60
C4 -1.509 0.088 -0.753 -0.146 -0.167 0.036 5582 5116 700 822
Br5 -2.471 1.396 0.271 0.148 0.045 0.050 -556 -480 -192 57
C6 -0.058 0.998 -1.269 0.044 -0.024 -0.143 -3609 1974 8698 725
C7 0.810 1.303 0.120 0.089 -0.089 0.011 -7568 5682 -1844 600
C8 1.136 0.248 0.884 0.050 0.041 -0.041 -1870 -3197 5982 235
C9 0.742 -0.235 2.194 -0.021 -0.033 0.016 2711 571 -5009 78
C10 1.418 -1.521 2.329 0.025 -0.045 -0.037 -5321 3150 8247 290
C11 1.907 -1.683 1.216 -0.137 0.061 0.006 8038 -6187 -9669 768
O12 1.797 -0.646 0.216 -0.072 0.086 -0.101 1744 -4364 2231 363
H13 -3.079 -0.854 -1.873 -0.033 -0.130 -0.092 2510 1883 -484 142
H14 -1.135 -0.679 -0.124 0.017 -0.085 0.018 -301 -1004 58 -41
H15 -0.455 1.901 -1.623 -0.096 -0.019 0.064 100 908 -1133 50
H16 0.482 0.346 -1.697 -0.015 -0.036 0.081 3688 -4202 -4387 130
H17 1.552 1.920 -0.151 -0.072 0.011 0.065 3192 1906 -1139 141
H18 0.109 2.065 0.742 -0.052 -0.014 0.000 1480 -1770 -1207 26
H19 0.136 0.301 2.796 -0.016 -0.039 -0.081 -1649 1401 2099 99
H20 1.301 -2.021 3.332 -0.063 0.081 0.091 730 -66 -1863 110
H21 2.692 -2.653 0.923 0.043 -0.087 0.047 -2572 3203 383 186

Sum of the work: 6142 meV. Energy above the relaxed shape: 6714 meV

**O=C(/C=C(\O)C(F)F)CCc1ccccc1**

atom x y z dx dy dz Fx Fy Fz work
O1 1.732 -1.976 0.155 -0.072 0.060 -0.004 10847 -3349 -4372 482
C2 0.709 -1.712 0.554 0.000 -0.064 -0.034 -7294 3095 3756 163
C3 -0.394 -1.747 -0.321 0.077 -0.111 -0.068 -4826 1906 23 292
C4 -0.352 -1.984 -1.696 0.019 0.047 -0.152 390 31 5304 399
O5 0.691 -2.566 -2.148 -0.052 -0.111 -0.031 3800 267 127 116
C6 -1.530 -1.879 -2.535 -0.007 0.140 -0.024 -278 -4465 -924 300
F7 -1.879 -3.260 -2.774 -0.012 0.034 0.040 882 652 -521 5
F8 -2.600 -1.506 -1.932 0.004 -0.083 0.031 -1494 2415 961 88
C9 0.681 -1.078 1.964 0.066 0.044 -0.033 -5577 -6158 1819 350
C10 1.331 0.104 2.058 0.045 -0.157 -0.023 2781 9245 645 671
C11 0.649 1.162 1.137 0.015 -0.086 -0.014 -866 1625 289 78
C12 1.264 1.505 -0.051 0.080 -0.009 0.052 -2762 1009 -2420 178
C13 0.592 2.212 -1.072 0.054 -0.153 -0.077 -5942 1932 9703 682
C14 -0.666 3.070 -0.533 0.003 0.110 0.110 2545 -1540 -7522 495
C15 -1.231 2.678 0.594 -0.009 -0.027 -0.013 -2961 3452 1061 40
C16 -0.587 1.909 1.425 -0.013 0.053 -0.071 3682 -6349 3922 331
H17 -1.333 -1.310 0.158 0.080 -0.030 0.033 1179 -677 -1164 -38
H18 1.455 -2.405 -1.319 0.022 0.017 0.084 -1862 -554 -1745 98
H19 -1.321 -1.506 -3.498 -0.057 -0.001 -0.062 -244 1048 -1031 -38
H20 1.127 -1.746 2.723 -0.004 0.075 0.070 -215 -473 -682 41
H21 -0.422 -0.994 2.297 0.007 0.055 -0.005 1469 -56 -511 -5
H22 2.397 0.004 1.753 0.057 -0.146 -0.077 -632 246 136 41
H23 1.345 0.772 3.061 0.121 0.157 -0.050 -42 -2471 -1479 160
H24 2.108 1.103 -0.447 -0.011 0.055 -0.066 2767 -1639 -135 56
H25 0.894 2.531 -1.913 -0.085 -0.032 0.049 2729 1649 -6081 291
H26 -1.251 3.657 -1.374 -0.080 0.036 -0.039 1370 -915 2017 111
H27 -2.089 3.188 1.073 0.067 0.017 0.182 161 -274 -987 87
H28 -1.109 1.589 2.341 -0.102 -0.074 -0.129 394 345 -186 21

Sum of the work: 5494 meV. Energy above the relaxed shape: 5511 meV

**C#CC/C=C/C(=O)OC[C@H]1CO1**

atom x y z dx dy dz Fx Fy Fz work
C1 -3.229 -3.408 -0.427 -0.048 0.025 -0.060 752 -352 115 26
C2 -2.083 -3.446 -0.881 0.003 -0.014 -0.010 -3102 395 1343 14
C3 -0.772 -3.423 -1.451 -0.017 -0.011 0.019 1659 -1161 -351 11
C4 0.039 -2.185 -1.325 0.049 -0.063 -0.033 -4224 3499 2727 259
C5 -0.550 -1.056 -0.711 -0.067 -0.017 -0.033 4700 -441 -1685 126
C6 0.330 0.224 -0.556 -0.028 0.053 0.019 2375 -1888 -1341 96
O7 1.512 0.336 -0.933 0.018 0.058 0.039 -2184 -727 323 34
O8 -0.266 1.205 0.060 0.050 0.038 0.030 -2290 -469 124 64
C9 0.443 2.413 0.214 0.029 0.021 0.033 -1548 735 -4570 90
C10 1.273 2.284 1.299 -0.074 -0.047 -0.047 4950 1516 4254 319
C11 1.666 3.510 2.150 0.031 -0.033 0.040 -3375 -353 -3810 123
O12 0.793 2.556 2.593 0.039 0.010 -0.035 -1369 -1545 1419 59
H13 -4.215 -3.479 0.093 -0.069 -0.032 0.017 1612 184 -970 67
H14 -0.159 -4.246 -1.026 -0.002 -0.023 0.021 -381 206 -91 3
H15 -0.843 -3.680 -2.500 -0.010 -0.051 0.038 -48 -97 -446 6
H16 1.015 -2.112 -1.666 0.024 -0.026 0.038 1629 -28 -700 -7
H17 -1.481 -1.003 -0.251 -0.009 0.001 -0.004 -1524 -251 418 -6
H18 1.004 2.617 -0.745 0.040 0.017 -0.010 -351 -261 1061 15
H19 -0.322 3.161 0.287 0.021 0.009 -0.067 -245 414 411 14
H20 2.069 1.546 1.255 -0.020 0.003 -0.066 -389 -178 18 -3
H21 1.133 4.372 1.788 -0.023 -0.101 -0.041 241 700 202 42
H22 2.560 3.643 2.581 -0.022 0.012 -0.043 3113 105 1549 67

Sum of the work: 1419 meV. Energy above the relaxed shape: 1408 meV